Calculated reaction thermochemistry (gas phase, 298.15 K, machine-learned potential, ±0.8 kcal/mol):

| reaction | type | ΔH (kcal/mol) | Gibbs energy of reaction (kcal/mol) |
| --- | --- | --- | --- |
| NC(=O)CSC1c2cnncc2C1C(=O)NC1CCCCS1 + C (methane) → CC(N)=O (acetamide) + CSC1c2cnncc2C1C(=O)NC1CCCCS1 | exchange of groups with methane | 7.3 | 2.0 |
| NC(=O)CSC1c2cnncc2C1C(=O)NC1CCCCS1 + O (water) → N (ammonia) + O=C(O)CSC1c2cnncc2C1C(=O)NC1CCCCS1 | hydrolysis of the C(=O)-N bond | 7.0 | 6.4 |
| NC(=O)CSC1c2cnncc2C1C(=O)NC1CCCCS1 + ClCl (chlorine) → NC(=O)C(Cl)SC1c2cnncc2C1C(=O)NC1CCCCS1 + Cl (hydrogen chloride) | chlorination of a saturated carbon | -22.7 | -21.9 |
| CC(=O)Oc1ccncc1-c1ccccc1 + ClCl (chlorine) → O=C(CCl)Oc1ccncc1-c1ccccc1 + Cl (hydrogen chloride) | chlorination of a saturated carbon | -22.3 | -21.3 |
| CC(=O)Oc1ccncc1-c1ccccc1 + ClCl (chlorine) → CC(=O)Oc1c(Cl)cncc1-c1ccccc1 + Cl (hydrogen chloride) | chlorination of the aromatic ring | -27.2 | -26.8 |
| CC(=O)Oc1ccncc1-c1ccccc1 + O[N+](=O)[O-] (nitric acid) → CC(=O)Oc1ccncc1-c1cccc([N+](=O)[O-])c1 + O (water) | nitration of the aromatic ring with nitric acid | -30.7 | -28.7 |
| CC(=O)Oc1ccncc1-c1ccccc1 + ClCl (chlorine) → CC(=O)Oc1ccncc1-c1ccccc1Cl + Cl (hydrogen chloride) | chlorination of the aromatic ring | -28.6 | -28.0 |
| O=c1cc(C2CCC2)[nH]c(=O)[nH]1 + [H][H] (hydrogen) → CCC(C)c1cc(=O)[nH]c(=O)[nH]1 | opening of the four-membered ring with hydrogen | -35.7 | -28.3 |
| O=c1cc(C2CCC2)[nH]c(=O)[nH]1 + ClCl (chlorine) → O=c1cc(C2(Cl)CCC2)[nH]c(=O)[nH]1 + Cl (hydrogen chloride) | chlorination of a saturated carbon | -30.4 | -29.3 |
| O=c1cc(C2CCC2)[nH]c(=O)[nH]1 + [H][H] (hydrogen) → CCCCc1cc(=O)[nH]c(=O)[nH]1 | opening of the four-membered ring with hydrogen | -34.3 | -27.1 |
| O=c1cc(C2CCC2)[nH]c(=O)[nH]1 + ClCl (chlorine) → O=c1[nH]c(C2CCC2)c(Cl)c(=O)[nH]1 + Cl (hydrogen chloride) | chlorination of the aromatic ring | -24.5 | -23.9 |
| CC(=O)c1ncccc1[N+](=O)[O-] + O[N+](=O)[O-] (nitric acid) → CC(=O)c1nc([N+](=O)[O-])ccc1[N+](=O)[O-] + O (water) | nitration of the aromatic ring with nitric acid | -25.5 | -24.2 |
| CC(=O)c1ncccc1[N+](=O)[O-] + 3 [H][H] (hydrogen) → CC(=O)c1ncccc1N + 2 O (water) | reduction of the nitro group with hydrogen | -122.6 | -119.0 |
| CC(=O)c1ncccc1[N+](=O)[O-] + C#N (hydrogen cyanide) → CC(O)(C#N)c1ncccc1[N+](=O)[O-] | addition of hydrogen cyanide to the carbonyl group | -10.0 | 2.4 |
| CC(=O)c1ncccc1[N+](=O)[O-] + ClCl (chlorine) → CC(=O)c1ncc(Cl)cc1[N+](=O)[O-] + Cl (hydrogen chloride) | chlorination of the aromatic ring | -26.8 | -26.4 |